Calculated conformers (isolated molecules, atoms numbered as in the SMILES, hydrogens last, ±0.4 kJ/mol)

**CC(C)(C)[C@@]12N[C@@H]1[C@H]([Si](C)(C)C)O2**

conformer  shape                                 ΔE (kJ/mol)
1          C1-C2-C5-N6 -41°; C7-C8-Si9-C10 68°   0.00
2          C1-C2-C5-N6 -42°; C7-C8-Si9-C10 -75°  0.02

**CC(C)(C)[C@@H]1c2ccccc2C[C@@H]1NO**

conformer  shape                                                          ΔE (kJ/mol)
1          C1-C2-C5-C6 169°; C12-C13-N14-O15 58°; C13-N14-O15-H34 125°    0.00
2          C1-C2-C5-C6 64°; C12-C13-N14-O15 173°; C13-N14-O15-H34 -121°   6.56
3          C1-C2-C5-C6 66°; C12-C13-N14-O15 57°; C13-N14-O15-H34 125°     6.99
4          C1-C2-C5-C6 -70°; C12-C13-N14-O15 165°; C13-N14-O15-H34 -124°  13.50

**CC(C)(C)[C@@H]1c2ccccc2C[C@H]1NO**

conformer  shape                                                           ΔE (kJ/mol)
1          C1-C2-C5-C6 -175°; C12-C13-N14-O15 -55°; C13-N14-O15-H34 -124°  0.00
2          C1-C2-C5-C6 -58°; C12-C13-N14-O15 172°; C13-N14-O15-H34 124°    0.34
3          C1-C2-C5-C6 -57°; C12-C13-N14-O15 -75°; C13-N14-O15-H34 128°    1.87
4          C1-C2-C5-C6 63°; C12-C13-N14-O15 48°; C13-N14-O15-H34 122°      8.62

**O=C(CBr)/N=C\CO**

conformer  shape                                                                                                    ΔE (kJ/mol)
1          O1-C2-C3-Br4 112°; O1-C2-N5-C6 -59°; N5-C6-C7-O8 86°; C6-C7-O8-H14 -65°; hydrogen bond O8-H···O1 2.14 Å  0.00
2          O1-C2-C3-Br4 -118°; O1-C2-N5-C6 76°; N5-C6-C7-O8 125°; C6-C7-O8-H14 -71°                                 2.28
3          O1-C2-C3-Br4 -116°; O1-C2-N5-C6 65°; N5-C6-C7-O8 161°; C6-C7-O8-H14 177°                                 6.35
4          O1-C2-C3-Br4 -118°; O1-C2-N5-C6 67°; N5-C6-C7-O8 166°; C6-C7-O8-H14 89°                                  9.20

**CC(=O)O[C@@H](C#N)NC(=O)c1ccccc1**

conformer  shape                                                                                        ΔE (kJ/mol)
1          C1-C2-O4-C5 179°; C2-O4-C5-C6 -66°; O4-C5-N8-C9 91°; C5-N8-C9-O10 4°; N8-C9-C11-C12 160°     0.00
2          C1-C2-O4-C5 176°; C2-O4-C5-C6 84°; O4-C5-N8-C9 80°; C5-N8-C9-O10 7°; N8-C9-C11-C12 160°      5.59
3          C1-C2-O4-C5 177°; C2-O4-C5-C6 83°; O4-C5-N8-C9 88°; C5-N8-C9-O10 6°; N8-C9-C11-C12 24°       7.72
4          C1-C2-O4-C5 180°; C2-O4-C5-C6 163°; O4-C5-N8-C9 -66°; C5-N8-C9-O10 -7°; N8-C9-C11-C12 -160°  10.36

**CCC(=O)CCC(=O)c1ccc(F)cc1**

conformer  shape                                                                                    ΔE (kJ/mol)
1          C1-C2-C3-O4 -6°; C2-C3-C5-C6 148°; C3-C5-C6-C7 -66°; C5-C6-C7-O8 -2°; C6-C7-C9-C10 178°  0.00
2          C1-C2-C3-O4 93°; C2-C3-C5-C6 160°; C3-C5-C6-C7 -68°; C5-C6-C7-O8 -8°; C6-C7-C9-C10 2°    3.97
3          C1-C2-C3-O4 0°; C2-C3-C5-C6 180°; C3-C5-C6-C7 -179°; C5-C6-C7-O8 1°; C6-C7-C9-C10 -180°  4.58
4          C1-C2-C3-O4 7°; C2-C3-C5-C6 -173°; C3-C5-C6-C7 67°; C5-C6-C7-O8 35°; C6-C7-C9-C10 -154°  5.10